# Conformers, calculated (gas phase, atoms numbered as in the SMILES, hydrogens last, ±0.4 kJ/mol)

## Brc1nccc(O[C@@H]2COc3ccccc32)n1

conformer  shape                                 relative energy (kJ/mol)
1          C5-C6-O7-C8 -178°; C6-O7-C8-C9 -168°  0.0
2          C5-C6-O7-C8 -179°; C6-O7-C8-C9 -76°   1.3

## N#C[C@@](Cl)(Oc1nnc([N+](=O)[O-])s1)n1nnnc1COC(F)(F)F

conformer  shape                                                                                           relative energy (kJ/mol)
1          C2-C3-O5-C6 64°; C3-O5-C6-N7 -5°; N8-C9-N10-O11 0°; C2-C3-N14-N15 -156°; N17-C18-C19-O20 -123°  0.0
2          C2-C3-O5-C6 57°; C3-O5-C6-N7 12°; N8-C9-N10-O11 0°; C2-C3-N14-N15 22°; N17-C18-C19-O20 -112°    1.4
3          C2-C3-O5-C6 -56°; C3-O5-C6-N7 -3°; N8-C9-N10-O11 180°; C2-C3-N14-N15 13°; N17-C18-C19-O20 -99°  5.8
4          C2-C3-O5-C6 180°; C3-O5-C6-N7 -11°; N8-C9-N10-O11 0°; C2-C3-N14-N15 111°; N17-C18-C19-O20 100°  6.7
5          C2-C3-O5-C6 65°; C3-O5-C6-N7 -9°; N8-C9-N10-O11 0°; C2-C3-N14-N15 175°; N17-C18-C19-O20 1°      9.7

## C#C[C@@H]1C[C@@H](F)OC1=O

conformer  shape                    relative energy (kJ/mol)
1          differs in other angles  0.0
2          differs in other angles  10.3

## C#C[C@@H]1C[C@H](F)OC1=O

conformer  shape                    relative energy (kJ/mol)
1          differs in other angles  0.0
2          differs in other angles  5.3

## COC(CC(C)C)OC

conformer  shape                                                                   relative energy (kJ/mol)
1          C1-O2-C3-C4 61°; O2-C3-C4-C5 50°; C3-C4-C5-C6 60°; O2-C3-O8-C9 -64°     0.0
2          C1-O2-C3-C4 171°; O2-C3-C4-C5 -63°; C3-C4-C5-C6 -59°; O2-C3-O8-C9 -62°  1.9
3          C1-O2-C3-C4 62°; O2-C3-C4-C5 67°; C3-C4-C5-C6 164°; O2-C3-O8-C9 -60°    4.9
4          C1-O2-C3-C4 -174°; O2-C3-C4-C5 59°; C3-C4-C5-C6 59°; O2-C3-O8-C9 -154°  6.5
5          C1-O2-C3-C4 -65°; O2-C3-C4-C5 -60°; C3-C4-C5-C6 77°; O2-C3-O8-C9 62°    8.0

## FC(F)CC(=S)S

conformer  shape                                                   relative energy (kJ/mol)
1          F1-C2-C4-C5 -66°; C2-C4-C5-S6 -66°; C4-C5-S7-H11 -179°  0.0
2          F1-C2-C4-C5 -174°; C2-C4-C5-S6 95°; C4-C5-S7-H11 3°     4.8
3          F1-C2-C4-C5 179°; C2-C4-C5-S6 102°; C4-C5-S7-H11 175°   5.4
4          F1-C2-C4-C5 -51°; C2-C4-C5-S6 107°; C4-C5-S7-H11 -178°  9.1
5          F1-C2-C4-C5 -70°; C2-C4-C5-S6 -108°; C4-C5-S7-H11 -4°   11.1